Conformers, computed (isolated molecules, atoms numbered as in the SMILES, hydrogens last, from a machine-learned potential, ±0.1 kcal/mol)

N[C@@]1(CC[C@@H]2CCC[C@@H](S)C2)[C@@H](Cl)[C@H]1[N+](=O)[O-]

conformer  shape                                                                                                                                                              relative energy (kcal/mol)
1          H18-N1-C2-C3 168°; N1-C2-C3-C4 56°; C2-C3-C4-C5 60°; C3-C4-C5-C6 -172°; C8-C9-S10-H32 -61°; C4 on C5 axial; S10 on C9 equatorial; hydrogen bond N1-H···O17 2.04 Å  0.00
2          H18-N1-C2-C3 168°; N1-C2-C3-C4 64°; C2-C3-C4-C5 177°; C3-C4-C5-C6 62°; C8-C9-S10-H32 -174°; C4 on C5 equatorial; S10 on C9 axial; hydrogen bond N1-H···O17 2.04 Å  0.58
3          H18-N1-C2-C3 86°; N1-C2-C3-C4 -84°; C2-C3-C4-C5 56°; C3-C4-C5-C6 -178°; C8-C9-S10-H32 -171°; C4 on C5 equatorial; S10 on C9 axial                                  0.76
4          H18-N1-C2-C3 87°; N1-C2-C3-C4 54°; C2-C3-C4-C5 68°; C3-C4-C5-C6 -91°; C8-C9-S10-H32 64°; C4 on C5 axial; S10 on C9 equatorial                                      2.53

N[C@@]1(CC[C@@H]2CCC[C@@H](S)C2)[C@@H]([N+](=O)[O-])[C@@H]1Cl

conformer  shape                                                                                                                                                                relative energy (kcal/mol)
1          H18-N1-C2-C3 -56°; N1-C2-C3-C4 -62°; C2-C3-C4-C5 -177°; C3-C4-C5-C6 -64°; C8-C9-S10-H32 -63°; C4 on C5 equatorial; S10 on C9 axial; hydrogen bond N1-H···O15 2.20 Å  0.00
2          H18-N1-C2-C3 62°; N1-C2-C3-C4 -64°; C2-C3-C4-C5 -171°; C3-C4-C5-C6 -166°; C8-C9-S10-H32 -65°; C4 on C5 equatorial; S10 on C9 axial; hydrogen bond N1-H···O14 2.15 Å  1.02
3          H18-N1-C2-C3 54°; N1-C2-C3-C4 58°; C2-C3-C4-C5 65°; C3-C4-C5-C6 -173°; C8-C9-S10-H32 -85°; C4 on C5 equatorial; S10 on C9 axial                                      1.58
4          H18-N1-C2-C3 -58°; N1-C2-C3-C4 63°; C2-C3-C4-C5 175°; C3-C4-C5-C6 60°; C8-C9-S10-H32 -65°; C4 on C5 equatorial; S10 on C9 axial                                      3.43
5          H18-N1-C2-C3 -57°; N1-C2-C3-C4 63°; C2-C3-C4-C5 177°; C3-C4-C5-C6 62°; C8-C9-S10-H32 61°; C4 on C5 equatorial; S10 on C9 axial                                       3.56

N[C@@]1(CC[C@@H]2CCC[C@@H](S)C2)[C@H](Cl)[C@H]1[N+](=O)[O-]

conformer  shape                                                                                                                                                               relative energy (kcal/mol)
1          H18-N1-C2-C3 -179°; N1-C2-C3-C4 -99°; C2-C3-C4-C5 51°; C3-C4-C5-C6 -169°; C8-C9-S10-H32 51°; C4 on C5 equatorial; S10 on C9 axial; hydrogen bond N1-H···O16 2.27 Å  0.00
2          H18-N1-C2-C3 56°; N1-C2-C3-C4 -65°; C2-C3-C4-C5 176°; C3-C4-C5-C6 -174°; C8-C9-S10-H32 -64°; C4 on C5 equatorial; S10 on C9 axial                                   3.10
3          H18-N1-C2-C3 57°; N1-C2-C3-C4 62°; C2-C3-C4-C5 171°; C3-C4-C5-C6 56°; C8-C9-S10-H32 -175°; C4 on C5 equatorial; S10 on C9 axial                                     3.65
4          H18-N1-C2-C3 58°; N1-C2-C3-C4 -62°; C2-C3-C4-C5 -172°; C3-C4-C5-C6 -62°; C8-C9-S10-H32 -180°; C4 on C5 axial; S10 on C9 equatorial                                  3.92
5          H18-N1-C2-C3 58°; N1-C2-C3-C4 52°; C2-C3-C4-C5 68°; C3-C4-C5-C6 -83°; C8-C9-S10-H32 62°; C4 on C5 equatorial; S10 on C9 axial                                       3.98

O[C@@]12CCCC[C@H]1CCOC2

conformer  shape                                               relative energy (kcal/mol)
1          H12-O1-C2-C3 160°; hydrogen bond O1-H···O10 2.29 Å  0.00
2          H12-O1-C2-C3 61°                                    1.56
3          H12-O1-C2-C3 178°                                   2.40
4          H12-O1-C2-C3 -58°                                   3.80

CC(C)c1ccc2nc(C(C)(C)C)[nH]c2c1

conformer  shape                                  relative energy (kcal/mol)
1          C1-C2-C4-C5 62°; N8-C9-C10-C11 178°    0.00
2          C1-C2-C4-C5 116°; N8-C9-C10-C11 -168°  0.20